# Calculated conformers (gas phase, atoms numbered as in the SMILES, hydrogens last, ±0.1 kcal/mol)

## C(=N/c1ccc[nH]1)/c1cc[nH]c1

conformer: shape | relative energy (kcal/mol)
1: C1-N2-C3-C4 -103°; N2-C1-C8-C9 -178° | 0.00
2: C1-N2-C3-C4 -112°; N2-C1-C8-C9 8° | 0.53

## C(=N/c1cccc2c1nnc1ncncc12)/c1cn[nH]n1

1: C1-N2-C3-C4 109°; N2-C1-C17-C18 -7° | 0.00
2: C1-N2-C3-C4 112°; N2-C1-C17-C18 -9° | 0.00
3: C1-N2-C3-C4 -107°; N2-C1-C17-C18 6° | 0.00
4: C1-N2-C3-C4 -115°; N2-C1-C17-C18 -176° | 1.20
5: C1-N2-C3-C4 -118°; N2-C1-C17-C18 -171° | 1.21

## C(=N\c1cccc2c1nnc1ncncc12)/c1cn[nH]n1

1: C1-N2-C3-C4 -131°; N2-C1-C17-C18 5° | 0.00
2: C1-N2-C3-C4 -135°; N2-C1-C17-C18 177° | 2.93

## C(=N/c1cccc2c[nH]cc12)/[C@H]1CCC[C@@H]2NCNC[C@H]12

1: C1-N2-C3-C4 -68°; N2-C1-C12-C13 126°; C1 on C12 equatorial; N17 on C16 axial; C20 on C21 equatorial; C15 on C16 equatorial; C12 on C21 axial | 0.00
2: C1-N2-C3-C4 -75°; N2-C1-C12-C13 118° | 3.09
3: C1-N2-C3-C4 -79°; N2-C1-C12-C13 109° | 5.37
4: C1-N2-C3-C4 -75°; N2-C1-C12-C13 114° | 6.74
5: C1-N2-C3-C4 96°; N2-C1-C12-C13 112° | 7.34

## C(=N\c1cccc2c[nH]cc12)/[C@H]1CCC[C@H]2NCNC[C@@H]12

1: C1-N2-C3-C4 48°; N2-C1-C12-C13 -7°; C1 on C12 equatorial; N17 on C16 equatorial; C20 on C21 axial; C15 on C16 axial; C12 on C21 equatorial | 0.00
2: C1-N2-C3-C4 -48°; N2-C1-C12-C13 139°; C1 on C12 equatorial; N17 on C16 equatorial; C20 on C21 axial; C15 on C16 axial; C12 on C21 equatorial | 0.34
3: C1-N2-C3-C4 -51°; N2-C1-C12-C13 -148°; C1 on C12 equatorial; N17 on C16 equatorial; C20 on C21 axial; C15 on C16 axial; C12 on C21 equatorial | 0.37
4: C1-N2-C3-C4 52°; N2-C1-C12-C13 142°; C1 on C12 equatorial; N17 on C16 equatorial; C20 on C21 axial; C15 on C16 axial; C12 on C21 equatorial | 0.55
5: C1-N2-C3-C4 53°; N2-C1-C12-C13 168°; C1 on C12 equatorial; N17 on C16 equatorial; C20 on C21 axial; C15 on C16 axial; C12 on C21 equatorial | 0.88

## C(=N/c1cccc2ccccc12)/[C@H]1CCSCC[C@H]2CC[C@@H]21

1: C1-N2-C3-C4 -73°; N2-C1-C13-C14 113° | 0.00
2: C1-N2-C3-C4 -74°; N2-C1-C13-C14 111° | 0.01
3: C1-N2-C3-C4 95°; N2-C1-C13-C14 111° | 0.33
4: C1-N2-C3-C4 -88°; N2-C1-C13-C14 106° | 0.37
5: C1-N2-C3-C4 -75°; N2-C1-C13-C14 112° | 0.93